Bonds broken and formed, calculated (gas phase, 298.15 K, bond dissociation enthalpies in kJ/mol, machine-learned potential, ±3 kJ/mol):

COC(=O)CNC(=O)OCc1ccccc1 + C -> Cc1ccccc1 + COC(=O)CNC(=O)OC
Broken: C-C in COC(=O)CNC(=O)OCc1ccccc1 425.8, C-H in C 438.0
Formed: C-C in Cc1ccccc1 431.1, C-H in COC(=O)CNC(=O)OC 414.7
ΔH = 863.8 - 845.8 = 18.0 kJ/mol